Conformers (computed, isolated molecules, atoms numbered as in the SMILES, hydrogens last, machine-learned potential, ±0.4 kJ/mol):

COC(CCCO)(OC)SC:

conformer	shape	ΔE (kJ/mol)
1	C1-O2-C3-C4 -64°; O2-C3-C4-C5 -63°; C3-C4-C5-C6 73°; C4-C5-C6-O7 -80°; C5-C6-O7-H21 49°; hydrogen bond O7-H···O2 1.90 Å	0.00
2	C1-O2-C3-C4 -69°; O2-C3-C4-C5 -66°; C3-C4-C5-C6 71°; C4-C5-C6-O7 -82°; C5-C6-O7-H21 56°; hydrogen bond O7-H···O2 1.88 Å	3.38
3	C1-O2-C3-C4 55°; O2-C3-C4-C5 58°; C3-C4-C5-C6 -172°; C4-C5-C6-O7 63°; C5-C6-O7-H21 70°	5.06
4	C1-O2-C3-C4 58°; O2-C3-C4-C5 167°; C3-C4-C5-C6 75°; C4-C5-C6-O7 -78°; C5-C6-O7-H21 59°; hydrogen bond O7-H···O8 1.88 Å	5.10
5	C1-O2-C3-C4 -168°; O2-C3-C4-C5 77°; C3-C4-C5-C6 -56°; C4-C5-C6-O7 -51°; C5-C6-O7-H21 74°; hydrogen bond O7-H···O2 2.05 Å	7.60

C=CC/C=N/CF:

conformer	shape	ΔE (kJ/mol)
1	C1-C2-C3-C4 116°; C2-C3-C4-N5 116°; C4-N5-C6-F7 0°	0.00
2	C1-C2-C3-C4 -121°; C2-C3-C4-N5 124°; C4-N5-C6-F7 0°	1.47
3	C1-C2-C3-C4 14°; C2-C3-C4-N5 -119°; C4-N5-C6-F7 -1°	1.65
4	C1-C2-C3-C4 -115°; C2-C3-C4-N5 -114°; C4-N5-C6-F7 179°	15.78

N#Cc1ccc(C2=C[C@H]2S)cc1:

conformer	shape	ΔE (kJ/mol)
1	C5-C6-C7-C8 4°; C8-C9-S10-H17 -89°	0.00
2	C5-C6-C7-C8 -172°; C8-C9-S10-H17 34°	0.83

C[Si](C)(C)COC(=O)/C=C/c1ccncc1:

conformer	shape	ΔE (kJ/mol)
1	C1-Si2-C5-O6 56°; Si2-C5-O6-C7 -93°; C5-O6-C7-O8 -2°; O6-C7-C9-C10 -178°; C9-C10-C11-C12 -173°	0.00
2	C1-Si2-C5-O6 -62°; Si2-C5-O6-C7 -94°; C5-O6-C7-O8 -1°; O6-C7-C9-C10 -179°; C9-C10-C11-C12 -180°	0.02
3	C1-Si2-C5-O6 -60°; Si2-C5-O6-C7 -93°; C5-O6-C7-O8 0°; O6-C7-C9-C10 -178°; C9-C10-C11-C12 -176°	0.11
4	C1-Si2-C5-O6 -58°; Si2-C5-O6-C7 -171°; C5-O6-C7-O8 0°; O6-C7-C9-C10 -177°; C9-C10-C11-C12 12°	0.80

CCO[C@H]1Cc2ncsc21:

conformer	shape	ΔE (kJ/mol)
1	C1-C2-O3-C4 -179°; C2-O3-C4-C5 -172°	0.00
2	C1-C2-O3-C4 174°; C2-O3-C4-C5 -64°	2.45
3	C1-C2-O3-C4 -179°; C2-O3-C4-C5 78°	3.23
4	C1-C2-O3-C4 -69°; C2-O3-C4-C5 -165°	5.20

C=C(C)[SiH2]OCN:

conformer	shape	ΔE (kJ/mol)
1	C1-C2-Si4-O5 122°; C2-Si4-O5-C6 -59°; Si4-O5-C6-N7 172°; O5-C6-N7-H17 59°	0.00
2	C1-C2-Si4-O5 -128°; C2-Si4-O5-C6 -170°; Si4-O5-C6-N7 163°; O5-C6-N7-H17 -60°	1.37
3	C1-C2-Si4-O5 -123°; C2-Si4-O5-C6 -178°; Si4-O5-C6-N7 -174°; O5-C6-N7-H17 -60°	1.73
4	C1-C2-Si4-O5 -10°; C2-Si4-O5-C6 -76°; Si4-O5-C6-N7 -173°; O5-C6-N7-H17 -60°	2.48
5	C1-C2-Si4-O5 0°; C2-Si4-O5-C6 -180°; Si4-O5-C6-N7 180°; O5-C6-N7-H17 60°	2.68